Calculated positions (Å), relaxed molecules. Atoms in no particular order

Positions:
C1 -0.11 0.12 -0.37
C2 -0.10 -0.38 1.00
H3 1.60 -1.23 3.56
C4 -0.55 1.04 -2.92
C5 0.74 0.92 -2.46
C6 0.77 -1.03 2.91
C7 -0.57 -1.13 3.05
N8 -1.37 0.25 -0.83
C9 -1.58 0.69 -2.06
S10 2.71 0.36 -0.77
O11 1.08 -0.57 1.67
H12 -1.09 -1.46 3.93
H13 2.59 -0.05 0.49
H14 -2.18 -0.65 1.54
C15 -1.14 -0.71 1.82
H16 1.58 1.19 -3.09
C17 1.00 0.46 -1.17
H18 -0.76 1.40 -3.92
H19 -2.62 0.76 -2.37

Bonds of each atom but hydrogen, with their lengths:
C1: C2 1.46, N8 1.35, C17 1.41
C2: C1 1.46, O11 1.37, C15 1.36
C4: C5 1.37, C9 1.39, H18 1.08
C5: C4 1.37, H16 1.08, C17 1.39
C6: H3 1.07, C7 1.35, O11 1.36
C7: C6 1.35, H12 1.07, C15 1.42
N8: C1 1.35, C9 1.32
C9: C4 1.39, N8 1.32, H19 1.09
S10: H13 1.33, C17 1.76
O11: C2 1.37, C6 1.36
C15: C2 1.36, C7 1.42, H14 1.08
C17: C1 1.41, C5 1.39, S10 1.76

Aromatic bonds: C1:N8, C1:C17, C2:O11, C2:C15, C4:C5, C4:C9, C5:C17, C6:C7, C6:O11, C7:C15, N8:C9

SMILES: Sc1cccnc1-c1ccco1

Atoms in the order of the SMILES: S10, C17, C5, C4, C9, N8, C1, C2, C15, C7, C6, O11

---

Positions:
H1 2.88 -1.73 -1.57
H2 2.21 1.06 -0.86
C3 -0.66 -0.05 0.22
C4 -1.67 1.58 1.95
C5 -0.81 1.35 0.77
C6 -2.37 0.62 2.57
C7 2.07 -1.03 -1.75
H8 2.19 -0.60 -2.74
H9 -2.34 -0.41 2.25
C10 1.80 0.07 -0.70
H11 -0.32 -0.71 1.03
H12 2.07 -0.27 0.30
C13 0.62 -1.52 -1.53
O14 -0.23 2.30 0.26
H15 0.06 -1.86 -2.40
H16 -1.71 2.61 2.28
H17 -0.03 0.55 -1.74
H18 -2.99 0.86 3.43
H19 0.58 -2.28 -0.76
C20 0.29 -0.13 -0.95
H21 -1.65 -0.41 -0.06

Bonds of each atom but hydrogen, with their lengths:
C3: C5 1.51, H11 1.10, C20 1.51, H21 1.09
C4: C5 1.48, C6 1.34, H16 1.08
C5: C3 1.51, C4 1.48, O14 1.22
C6: C4 1.34, H9 1.08, H18 1.09
C7: H1 1.09, H8 1.09, C10 1.54, C13 1.55
C10: H2 1.08, C7 1.54, H12 1.09, C20 1.54
C13: C7 1.55, H15 1.09, H19 1.08, C20 1.54
O14: C5 1.22
C20: C3 1.51, C10 1.54, C13 1.54, H17 1.09

Double bonds: C4=C6, C5=O14

SMILES: C=CC(=O)CC1CCC1

Atoms in the order of the SMILES: C6, C4, C5, O14, C3, C20, C10, C7, C13